Relaxed molecules, calculated positions (Å). Atoms in the order of the SMILES, hydrogens last

C[S@@](=O)[C@H](N)C(=O)NCCCO

26
C[S@@](=O)[C@H](N)C(=O)NCCCO
C 2.572 1.656 0.250
S 2.747 0.535 -1.141
O 3.015 -0.821 -0.581
C 0.972 0.517 -1.707
N 0.586 1.684 -2.426
C 0.069 0.312 -0.503
O -0.686 1.206 -0.134
N 0.218 -0.868 0.117
C -0.424 -1.149 1.396
C -1.758 -1.868 1.253
C -2.797 -1.059 0.490
O -3.056 0.190 1.094
H 2.117 2.583 -0.093
H 3.574 1.846 0.625
H 1.963 1.183 1.019
H 0.971 -0.375 -2.338
H 1.319 2.068 -3.002
H 0.187 2.374 -1.804
H 1.030 -1.410 -0.150
H -0.574 -0.203 1.916
H 0.269 -1.751 1.980
H -1.608 -2.827 0.751
H -2.137 -2.071 2.256
H -2.481 -0.927 -0.551
H -3.738 -1.608 0.475
H -2.350 0.784 0.807

Bonds of each atom but hydrogen, with their lengths:
C1: S2 1.795, H13 1.088, H14 1.087, H15 1.089
S2: C1 1.795, O3 1.491, C4 1.863
O3: S2 1.491
C4: S2 1.863, N5 1.424, C6 1.519, H16 1.093
N5: C4 1.424, H17 1.008, H18 1.011
C6: C4 1.519, O7 1.227, N8 1.341
O7: C6 1.227
N8: C6 1.341, C9 1.458, H19 1.012
C9: N8 1.458, C10 1.522, H20 1.090, H21 1.088
C10: C9 1.522, C11 1.522, H22 1.093, H23 1.091
C11: C10 1.522, O12 1.411, H24 1.096, H25 1.090
O12: C11 1.411, H26 0.966

Angles: C1–S2–O3 107°, C1–S2–C4 99°, O3–S2–C4 106°, S2–C4–N5 114°, S2–C4–C6 109°, N5–C4–C6 110°, C4–C6–O7 120°, C4–C6–N8 115°, O7–C6–N8 125°, C6–N8–C9 122°, N8–C9–C10 113°, C9–C10–C11 113°, C10–C11–O12 112°

C4 [C@H]: H16, N5, C6 anticlockwise seen from S2

C#CCC(=O)C(=O)Cc1cccs1

21
C#CCC(=O)C(=O)Cc1cccs1
C -0.834 1.782 -1.732
C -0.707 0.657 -2.144
C -0.519 -0.739 -2.531
C -0.069 -1.515 -1.309
O -0.709 -2.400 -0.796
C 1.315 -1.147 -0.752
O 2.195 -0.840 -1.520
C 1.464 -1.213 0.749
C 0.658 -0.100 1.352
C -0.650 -0.132 1.755
C -1.124 1.136 2.186
C -0.169 2.108 2.093
S 1.304 1.489 1.481
H -0.950 2.779 -1.385
H 0.255 -0.810 -3.297
H -1.443 -1.179 -2.899
H 2.520 -1.135 0.993
H 1.073 -2.167 1.101
H -1.244 -1.033 1.734
H -2.122 1.315 2.554
H -0.247 3.146 2.368

Bonds of each atom but hydrogen, with their lengths:
C1: C2 1.205, H14 1.062
C2: C1 1.205, C3 1.461
C3: C2 1.461, C4 1.516, H15 1.091, H16 1.088
C4: C3 1.516, O5 1.207, C6 1.537
O5: C4 1.207
C6: C4 1.537, O7 1.208, C8 1.510
O7: C6 1.208
C8: C6 1.510, C9 1.501, H17 1.087, H18 1.089
C9: C8 1.501, C10 1.369, S13 1.720
C10: C9 1.369, C11 1.421, H19 1.079
C11: C10 1.421, C12 1.366, H20 1.079
C12: C11 1.366, S13 1.711, H21 1.077
S13: C9 1.720, C12 1.711

Angles: C1–C2–C3 175°, C2–C3–C4 108°, C3–C4–O5 124°, C3–C4–C6 116°, O5–C4–C6 120°, C4–C6–O7 119°, C4–C6–C8 116°, O7–C6–C8 125°, C6–C8–C9 108°, C8–C9–C10 128°, C8–C9–S13 121°, C10–C9–S13 111°, C9–C10–C11 113°, C10–C11–C12 112°, C11–C12–S13 112°, C9–S13–C12 92°

O=C1NC(=O)[C@@H]([N+](=O)[O-])[C@@H]1CO

18
O=C1NC(=O)[C@@H]([N+](=O)[O-])[C@@H]1CO
O 2.402 -0.512 -1.115
C 1.322 -0.037 -0.896
N 0.873 1.191 -1.352
C -0.395 1.535 -0.936
O -1.010 2.517 -1.243
C -0.855 0.429 0.020
N -2.214 -0.025 -0.404
O -2.293 -0.545 -1.507
O -3.134 0.153 0.371
C 0.193 -0.673 -0.092
C 0.701 -1.185 1.237
O 1.112 -0.046 1.975
H 1.423 1.783 -1.952
H -0.951 0.832 1.023
H -0.196 -1.496 -0.693
H 1.536 -1.863 1.049
H -0.092 -1.727 1.757
H 1.576 -0.332 2.763

Bonds of each atom but hydrogen, with their lengths:
O1: C2 1.200
C2: O1 1.200, N3 1.385, C10 1.525
N3: C2 1.385, C4 1.378, H13 1.006
C4: N3 1.378, O5 1.199, C6 1.533
O5: C4 1.199
C6: C4 1.533, N7 1.494, C10 1.525, H14 1.085
N7: C6 1.494, O8 1.222, O9 1.216
O8: N7 1.222
O9: N7 1.216
C10: C2 1.525, C6 1.525, C11 1.512, H15 1.091
C11: C10 1.512, O12 1.418, H16 1.092, H17 1.092
O12: C11 1.418, H18 0.958

Angles: O1–C2–N3 126°, O1–C2–C10 127°, N3–C2–C10 108°, C2–N3–C4 115°, N3–C4–O5 127°, N3–C4–C6 107°, O5–C4–C6 127°, C4–C6–N7 108°, C4–C6–C10 106°, N7–C6–C10 113°, C6–N7–O8 116°, C6–N7–O9 118°, O8–N7–O9 126°, C2–C10–C6 104°, C2–C10–C11 111°, C6–C10–C11 114°, C10–C11–O12 106°

C6 [C@@H]: H14, N7, C10 clockwise seen from C4

CC(=O)[C@@H]1CC[C@H](S(C)(=O)=O)C1

26
CC(=O)[C@@H]1CC[C@H](S(C)(=O)=O)C1
C -0.934 -1.509 2.297
C -0.204 -1.541 0.983
O -0.513 -2.325 0.111
C 0.985 -0.601 0.808
C 0.810 0.812 1.423
C 0.947 1.806 0.254
C 0.706 0.980 -1.015
S -1.058 0.955 -1.323
C -1.324 -0.357 -2.472
O -1.390 2.194 -1.967
O -1.726 0.606 -0.095
C 1.322 -0.375 -0.669
H -0.263 -1.290 3.127
H -1.437 -2.460 2.452
H -1.682 -0.717 2.248
H 1.806 -1.127 1.305
H -0.168 0.914 1.882
H 1.559 1.007 2.187
H 0.271 2.655 0.340
H 1.963 2.198 0.200
H 1.133 1.433 -1.908
H -0.693 -0.203 -3.344
H -2.373 -0.274 -2.750
H -1.131 -1.307 -1.984
H 0.990 -1.201 -1.291
H 2.400 -0.274 -0.795

Bonds of each atom but hydrogen, with their lengths:
C1: C2 1.504, H13 1.090, H14 1.087, H15 1.090
C2: C1 1.504, O3 1.213, C4 1.526
O3: C2 1.213
C4: C2 1.526, C5 1.551, C12 1.532, H16 1.094
C5: C4 1.551, C6 1.541, H17 1.085, H18 1.088
C6: C5 1.541, C7 1.533, H19 1.089, H20 1.090
C7: C6 1.533, S8 1.791, C12 1.528, H21 1.089
S8: C7 1.791, C9 1.764, O10 1.435, O11 1.441
C9: S8 1.764, H22 1.087, H23 1.088, H24 1.085
O10: S8 1.435
O11: S8 1.441
C12: C4 1.532, C7 1.528, H25 1.086, H26 1.090

Angles: C1–C2–O3 121°, C1–C2–C4 118°, O3–C2–C4 121°, C2–C4–C5 115°, C2–C4–C12 112°, C5–C4–C12 106°, C4–C5–C6 106°, C5–C6–C7 105°, C6–C7–S8 108°, C6–C7–C12 103°, S8–C7–C12 115°, C7–S8–C9 106°, C7–S8–O10 107°, C7–S8–O11 108°, C9–S8–O10 108°, C9–S8–O11 108°, O10–S8–O11 119°, C4–C12–C7 105°

C7 [C@H]: H21, S8, C12 anticlockwise seen from C6